Computed geometry (isolated molecules, Å, at the energy minimum)

CSc1cccc(C(=O)NCO)c1, C9H11NO2S

24
CSc1cccc(C(=O)NCO)c1
H -1.7640 3.2035 -0.9556
C 1.3960 -0.0744 0.5236
O 4.1415 -0.4946 -0.4636
H -1.4643 2.3264 -2.4814
C -2.7912 -0.8266 0.1912
H -3.8548 -1.0009 0.0959
C -2.0015 -1.7204 0.8947
H -2.8623 3.4038 -2.3313
H 3.8469 -0.0951 1.5345
H -0.0297 -2.1903 1.5995
C -2.2260 2.6999 -1.8013
S -3.3171 1.3822 -1.2566
H 3.7638 0.3729 -0.6430
N 2.2250 -1.1201 0.8004
H -0.3717 1.4010 -0.6830
O 1.8356 1.0559 0.3608
H -2.4556 -2.5863 1.3548
C -0.8568 0.5339 -0.2621
C -0.0626 -0.3780 0.4342
H 4.1558 -1.7864 1.0779
C 3.6489 -0.8694 0.7948
C -2.2234 0.3135 -0.3932
C -0.6314 -1.5043 1.0203
H 1.8990 -2.0463 0.5884

Rotational constants (GHz): 1.362, 0.355, 0.291

COc1ccc(C(=S)Cc2ccc(F)cc2)cc1, C15H13FOS

31
COc1ccc(C(=S)Cc2ccc(F)cc2)cc1
C 1.2904 -1.7313 -1.0942
C -0.2280 1.1102 -1.1258
C 1.7899 -3.2873 0.6996
H 2.3865 -3.5968 1.5446
C -1.4572 2.5625 0.9436
C -1.6368 3.2500 3.1968
C 0.7179 -4.0590 0.2939
C -1.3474 1.9254 -1.3749
H 1.0896 0.4174 0.4324
C -0.0761 -3.7079 -0.7827
C 0.4207 0.3627 -2.2126
H -0.3924 -2.2534 -2.3200
C 1.6331 -0.4769 -1.8709
H -0.9034 -4.3409 -1.0669
H -1.6849 2.2351 3.5932
H -2.2902 3.8961 3.7724
H -0.6120 3.6187 3.2570
H 2.9046 -1.5055 0.3009
C 0.2187 -2.5392 -1.4743
C 2.0671 -2.1200 -0.0045
H -1.7284 1.9852 -2.3841
F 0.4376 -5.1870 0.9683
S -0.1161 0.3859 -3.7594
H -2.8087 3.2673 -0.5570
C 0.2460 1.0447 0.1872
C -1.9509 2.6392 -0.3650
O -2.1165 3.2998 1.8644
H 2.3422 0.1187 -1.2926
H 2.1174 -0.7481 -2.8072
H 0.0418 1.6755 2.2187
C -0.3546 1.7590 1.2191

Rotational constants (GHz): 0.487, 0.225, 0.171

CC(=O)NCC(=O)O/N=C/c1ccc(F)cc1, C11H11FN2O3

28
CC(=O)NCC(=O)O/N=C/c1ccc(F)cc1
C 1.2823 -1.5479 -1.7962
H -1.7120 -0.0164 -2.6340
H 0.5846 2.7861 5.5297
H 0.8903 -2.8514 -5.4230
H -0.8390 -1.3489 -4.4378
C 0.9805 -2.4775 -4.4146
H -1.0988 3.0939 5.0468
H 1.3912 -1.1845 -0.7847
H 3.1131 -2.6872 -1.7823
F 3.0015 -3.6359 -4.1722
C -0.8668 -0.2882 -2.0069
H -0.6610 1.5964 5.8853
N -0.7783 0.1590 -0.8140
O -2.7873 2.2278 1.0250
C -0.3294 2.3333 5.1562
C 2.2429 -2.3812 -2.3429
H -0.6777 0.0622 1.7162
O 0.9598 0.9092 3.7237
H 0.2102 1.4359 1.1256
C -1.8832 1.5088 0.7047
O -1.8972 0.9837 -0.5486
H -1.7253 2.3886 2.9672
C -0.7274 1.1450 1.5995
N -0.9129 1.8061 2.8608
C 2.0719 -2.8299 -3.6445
C -0.0203 1.6220 3.8636
C 0.1643 -1.1694 -2.5487
C 0.0239 -1.6396 -3.8539

Rotational constants (GHz): 0.948, 0.160, 0.137